## Electron affinities of radicals (calculated, isolated molecules, 298.15 K, from a machine-learned potential, ±0.5 kcal/mol)

radical                   anion                      electron affinity (kcal/mol)
[NH]CCC#CCCO              [NH-]CCC#CCCO              22.0
[NH]CC#CCCc1ccccc1        [NH-]CC#CCCc1ccccc1        25.7
[NH]CC#CC1CO1             [NH-]CC#CC1CO1             26.0
[NH]CC#CCCl               [NH-]CC#CCCl               27.3
NC(=O)[CH]C#CCC(=O)O      NC(=O)[CH-]C#CCC(=O)O      43.7
[NH]C#CCc1ccncc1          [NH-]C#CCc1ccncc1          44.5
O=C(O)[CH]C#CC1CCC1       O=C(O)[CH-]C#CC1CCC1       45.7
Nc1ccc(C#C[CH]C(=O)O)cc1  Nc1ccc(C#C[CH-]C(=O)O)cc1  47.2
NCCC#CCC[O]               NCCC#CCC[O-]               48.7
[NH]c1ccc(C#CCC(=O)O)cc1  [NH-]c1ccc(C#CCC(=O)O)cc1  52.9
O=CCC#C[CH]C(=O)O         O=CCC#C[CH-]C(=O)O         53.1
O=C[CH]C#CCCl             O=C[CH-]C#CCCl             55.6
NC(=O)CC#C[CH]C(=O)O      NC(=O)CC#C[CH-]C(=O)O      57.4
O=C(O)[CH]C#Cc1ccncc1     O=C(O)[CH-]C#Cc1ccncc1     60.0
O=C[CH]C#CCC(=O)O         O=C[CH-]C#CCC(=O)O         65.9
[NH]C(=O)CC#CCC(=O)O      [NH-]C(=O)CC#CCC(=O)O      69.3
[O]C(=O)CC#CC1CCC1        O=C([O-])CC#CC1CCC1        81.7
Nc1ccc(C#CCC([O])=O)cc1   Nc1ccc(C#CCC(=O)[O-])cc1   82.9
[O]C(=O)CC#CCC=O          O=CCC#CCC(=O)[O-]          87.7
[O]C(=O)CC#Cc1ccncc1      O=C([O-])CC#Cc1ccncc1      89.1
NC(=O)CC#CCC([O])=O       NC(=O)CC#CCC(=O)[O-]       98.3